Reaction thermochemistry (calculated, gas phase, 298.15 K, from a machine-learned potential, ±3 kJ/mol)

reaction: reaction enthalpy (kJ/mol) | ΔG (kJ/mol)
NC12CCCC1OCC2 + chlorine (ClCl) ⇌ NC12CCCC1OC(Cl)C2 + hydrogen chloride (Cl): -139 | -136
NC1C(F)CC1(N)O + hydrogen ([H][H]) ⇌ CC(F)C(N)C(N)O: -123 | -92
NC1C(F)CC1NO + chlorine (ClCl) ⇌ NC1C(NO)CC1(F)Cl + hydrogen chloride (Cl): -133 | -133
NC1CC(C(=O)O)CN1 + chlorine (ClCl) ⇌ NC1CC(C(=O)O)C(Cl)N1 + hydrogen chloride (Cl): -146 | -148
NC1CC(F)NCN1 + chlorine (ClCl) ⇌ NC1CC(F)(Cl)NCN1 + hydrogen chloride (Cl): -135 | -132